Distorted molecules, computed positions (Å) and forces (eV/Å, ±0.009). Atoms in the order of the SMILES, hydrogens last

**CC(=O)N(C)CC#N**

Energy above the relaxed shape: 0.541 eV

atom  x (Å)   y (Å)   z (Å)   Fx (eV/Å)  Fy (eV/Å)  Fz (eV/Å)
C1    0.038   1.525   -1.618  0.074      -0.074     1.660
C2    -0.678  0.429   -0.865  -4.152     -0.257     -2.072
O3    -1.920  0.202   -1.068  3.030      0.937      0.532
N4    0.014   -0.397  -0.088  0.758      -1.557     2.286
C5    1.350   -0.156  0.412   0.151      2.300      -0.494
C6    -0.737  -1.382  0.709   1.186      0.272      1.206
C7    -0.936  -0.955  2.150   0.794      -2.427     -8.395
N8    -1.031  -0.570  3.178   -0.653     2.497      7.093
H9    0.435   2.233   -0.871  -0.025     -0.075     -0.493
H10   -0.657  2.002   -2.260  -0.622     0.400      -0.383
H11   0.841   1.130   -2.199  0.639      -0.258     -0.305
H12   1.877   -1.058  0.530   0.474      -1.228     0.298
H13   1.374   0.438   1.351   -0.228     -0.537     -0.361
H14   1.910   0.438   -0.323  -0.193     -0.226     0.185
H15   -0.209  -2.345  0.771   0.036      0.405      -0.316
H16   -1.663  -1.517  0.235   -1.268     -0.171     -0.439

**CCC(=O)C(=O)CSC**

Energy above the relaxed shape: 3.515 eV

atom  x (Å)   y (Å)   z (Å)   Fx (eV/Å)  Fy (eV/Å)  Fz (eV/Å)
C1    2.124   -2.381  0.201   -7.072     -4.806     -12.230
C2    1.644   -1.137  -0.256  -8.269     2.210      -0.241
C3    0.479   -0.519  0.726   1.373      -2.163     2.091
O4    0.187   -1.146  1.761   0.055      1.341      -1.997
C5    -0.022  0.934   0.542   2.075      -1.634     -0.540
O6    0.766   1.604   -0.111  -1.173     0.639      0.269
C7    -1.273  1.313   1.224   0.147      -4.635     -2.717
S8    -2.507  0.626   -0.118  0.402      -0.774     3.008
C9    -2.285  1.811   -1.344  1.991      -3.898     -3.365
H10   2.773   -2.723  -0.640  -0.151     -0.313     0.903
H11   2.525   -2.460  0.979   6.219      -0.327     11.567
H12   1.239   -3.214  0.277   1.924      1.932      -0.369
H13   2.339   -0.446  -0.305  3.398      3.583      -0.464
H14   0.966   -1.000  -1.220  1.929      -1.135     1.228
H15   -1.354  2.285   1.135   -0.834     4.952      0.584
H16   -1.382  0.757   2.121   -0.414     -0.023     0.789
H17   -3.004  1.367   -2.116  1.272      0.918      0.453
H18   -1.184  1.750   -1.676  -1.760     0.391      -0.031
H19   -2.561  2.743   -1.135  -1.111     3.740      1.060

**N#Cc1ccc(CO/C=C\c2cccs2)cc1**

Energy above the relaxed shape: 6.568 eV

atom  x (Å)   y (Å)   z (Å)   Fx (eV/Å)  Fy (eV/Å)  Fz (eV/Å)
N1    -2.844  4.895   1.806   -2.450     3.738      3.261
C2    -2.329  4.093   1.223   1.872      -2.789     -3.787
C3    -1.738  3.207   0.293   3.448      -4.073     1.873
C4    -1.879  3.102   -1.068  -1.523     1.166      -4.339
C5    -1.333  2.016   -1.938  -1.880     5.050      7.960
C6    -0.505  1.185   -1.313  1.073      -1.639     -4.784
C7    0.260   0.284   -2.127  -4.570     -6.239     -3.279
O8    0.685   -0.978  -1.555  -0.493     0.835      0.916
C9    -0.340  -1.755  -1.051  -1.966     1.541      -4.683
C10   -0.232  -2.591  -0.078  0.469      -1.603     4.015
C11   0.898   -2.560  0.897   -7.988     -3.421     -1.454
C12   2.024   -2.056  0.731   7.818      1.298      4.187
C13   2.871   -2.381  1.944   1.268      1.805      -1.590
C14   2.152   -3.178  2.740   9.204      -0.168     7.259
S15   0.724   -3.515  2.320   -6.785     -1.831     -1.737
C16   -0.197  1.158   -0.082  -1.068     3.142      11.591
C17   -0.825  2.175   0.904   -1.239     -0.422     -5.714
H18   -2.469  3.970   -1.660  1.208      -2.192     1.564
H19   -1.473  2.156   -2.876  -0.819     0.201      -5.957
H20   -0.639  -0.150  -3.096  2.594      1.399      2.299
H21   1.083   0.584   -2.623  2.548      1.585      -1.471
H22   -1.264  -1.765  -1.755  1.476      0.115      1.263
H23   -1.042  -3.268  0.248   0.256      0.624      -0.793
H24   2.357   -1.434  0.016   0.847      1.693      -2.507
H25   3.888   -1.983  2.280   -1.601     -0.613     -1.053
H26   2.780   -3.541  3.882   -2.569     0.936      -3.654
H27   0.344   0.391   0.472   0.263      0.135      -0.804
H28   -0.849  2.093   1.944   0.608      -0.270     1.418